## Computed effects of one substituent (isolated molecules, 298.15 K, from a machine-learned potential, ±2 kJ/mol)

### Bond dissociation enthalpy

substituent: molecule | product | bond dissociation enthalpy (kJ/mol)
- aminomethyl: C#Cc1cc2ccc(CN)cc2o1 | C#Cc1cc2ccc(CN)[c]c2o1 + [H] | 482.0
- chloro: C#Cc1cc2ccc(Cl)cc2o1 | C#Cc1cc2ccc(Cl)[c]c2o1 + [H] | 489.7
- mercapto: C#Cc1cc2ccc(S)cc2o1 | C#Cc1cc2ccc(S)[c]c2o1 + [H] | 482.7
- tert-butyl: C#Cc1cc2ccc(C(C)(C)C)cc2o1 | C#Cc1cc2ccc(C(C)(C)C)[c]c2o1 + [H] | 476.7
- cyclopropyl: C#Cc1cc2ccc(C3CC3)cc2o1 | C#Cc1cc2ccc(C3CC3)[c]c2o1 + [H] | 480.3
- isopropyl: C#Cc1cc2ccc(C(C)C)cc2o1 | C#Cc1cc2ccc(C(C)C)[c]c2o1 + [H] | 479.9
- methoxycarbonyl: C#Cc1cc2ccc(C(=O)OC)cc2o1 | C#Cc1cc2ccc(C(=O)OC)[c]c2o1 + [H] | 486.4
- acetoxy: C#Cc1cc2ccc(OC(C)=O)cc2o1 | C#Cc1cc2ccc(OC(C)=O)[c]c2o1 + [H] | 491.3

- methyl: CCC#CCCC | [CH2]C + [C]#CCCC | 517.2
- hydroxy: CCCC#CCO | [C]#CCCC + [CH2]O | 498.2
- methoxy: CCCC#CCOC | [C]#CCCC + [CH2]OC | 497.9
- methylsulfonyl: CCCC#CCS(C)(=O)=O | [C]#CCCC + [CH2]S(C)(=O)=O | 528.8
- phenyl: CCCC#CCc1ccccc1 | [C]#CCCC + [CH2]c1ccccc1 | 464.7
- trifluoromethyl: CCCC#CCC(F)(F)F | [C]#CCCC + [CH2]C(F)(F)F | 525.7
- tert-butyl: CCCC#CCC(C)(C)C | [C]#CCCC + [CH2]C(C)(C)C | 527.4
- fluoro: CCCC#CCF | [C]#CCCC + [CH2]F | 514.5

### Proton affinity

substituent: molecule | product | proton affinity (kJ/mol)
- dimethylamino: CN(C)c1cccc(C(=O)O)n1 | CN(C)c1cccc(C(=O)O)[nH+]1 | 964.6
- methoxycarbonyl: COC(=O)c1cccc(C(=O)O)n1 | COC(=O)c1cccc(C(=O)O)[nH+]1 | 921.4
- ethyl: CCc1cccc(C(=O)O)n1 | CCc1cccc(C(=O)O)[nH+]1 | 934.9
- bromo: O=C(O)c1cccc(Br)n1 | O=C(O)c1cccc(Br)[nH+]1 | 894.6
- amino: Nc1cccc(C(=O)O)n1 | Nc1cccc(C(=O)O)[nH+]1 | 937.9
- methylsulfonyl: CS(=O)(=O)c1cccc(C(=O)O)n1 | CS(=O)(=O)c1cccc(C(=O)O)[nH+]1 | 887.2
- vinyl: C=Cc1cccc(C(=O)O)n1 | C=Cc1cccc(C(=O)O)[nH+]1 | 928.7
- cyclopropyl: O=C(O)c1cccc(C2CC2)n1 | O=C(O)c1cccc(C2CC2)[nH+]1 | 936.3